Bond dissociation enthalpies, calculated (gas phase, 298.15 K, some bonds left out, ±0.02 eV):

Nc1ccnc([N+](=O)[O-])n1:

{"bond": "C-N", "radicals_formed": "[NH2] (amino radical) + O=[N+]([O-])c1n[c]ccn1", "bond_dissociation_enthalpy_ev": 4.789}
{"bond": "N-H", "radicals_formed": "[NH]c1ccnc([N+](=O)[O-])n1 + [H] (hydrogen atom)", "bond_dissociation_enthalpy_ev": 4.436}
{"bond": "C-H", "radicals_formed": "Nc1[c]cnc([N+](=O)[O-])n1 + [H] (hydrogen atom)", "bond_dissociation_enthalpy_ev": 5.003}
{"bond": "C-H", "radicals_formed": "Nc1c[c]nc([N+](=O)[O-])n1 + [H] (hydrogen atom)", "bond_dissociation_enthalpy_ev": 4.723}
{"bond": "C-N", "radicals_formed": "Nc1ccn[c]n1 + O=[N+][O-]", "bond_dissociation_enthalpy_ev": 2.789}

C=C(O)CC(F)(F)F:

{"bond": "C-O", "radicals_formed": "C=[C]CC(F)(F)F + [OH] (hydroxyl radical)", "bond_dissociation_enthalpy_ev": 4.745}
{"bond": "C-C", "radicals_formed": "C=[C]O + [CH2]C(F)(F)F", "bond_dissociation_enthalpy_ev": 4.452}
{"bond": "C-C", "radicals_formed": "[CH2]C(=C)O + F[C](F)F", "bond_dissociation_enthalpy_ev": 3.766}
{"bond": "C-F", "radicals_formed": "C=C(O)C[C](F)F + [F] (fluorine atom)", "bond_dissociation_enthalpy_ev": 5.502}
{"bond": "C-H", "radicals_formed": "[CH]=C(O)CC(F)(F)F + [H] (hydrogen atom)", "bond_dissociation_enthalpy_ev": 4.936}
{"bond": "O-H", "radicals_formed": "C=C([O])CC(F)(F)F + [H] (hydrogen atom)", "bond_dissociation_enthalpy_ev": 3.707}
{"bond": "C-H", "radicals_formed": "C=C(O)[CH]C(F)(F)F + [H] (hydrogen atom)", "bond_dissociation_enthalpy_ev": 3.933}

CC(C)(C)C1CC(Br)CCC1S:

{"bond": "C-C", "radicals_formed": "[CH3] (methyl radical) + C[C](C)C1CC(Br)CCC1S", "bond_dissociation_enthalpy_ev": 3.590}
{"bond": "C-C", "radicals_formed": "C[C](C)C (tert-butyl radical) + SC1[CH]CC(Br)CC1", "bond_dissociation_enthalpy_ev": 3.515}
{"bond": "C-Br", "radicals_formed": "CC(C)(C)C1C[CH]CCC1S + [Br] (bromine atom)", "bond_dissociation_enthalpy_ev": 3.149}
{"bond": "C-S", "radicals_formed": "CC(C)(C)C1[CH]CCC(Br)C1 + [SH] (sulfanyl radical)", "bond_dissociation_enthalpy_ev": 3.124}
{"bond": "C-H", "radicals_formed": "[CH2]C(C)(C)C1CC(Br)CCC1S + [H] (hydrogen atom)", "bond_dissociation_enthalpy_ev": 4.413}
{"bond": "C-H", "radicals_formed": "CC(C)(C)[C]1CC(Br)CCC1S + [H] (hydrogen atom)", "bond_dissociation_enthalpy_ev": 4.057}
{"bond": "C-H", "radicals_formed": "CC(C)(C)C1[CH]C(Br)CCC1S + [H] (hydrogen atom)", "bond_dissociation_enthalpy_ev": 4.158}
{"bond": "C-H", "radicals_formed": "CC(C)(C)C1C[C](Br)CCC1S + [H] (hydrogen atom)", "bond_dissociation_enthalpy_ev": 4.249}
{"bond": "C-H", "radicals_formed": "CC(C)(C)C1CC(Br)C[CH]C1S + [H] (hydrogen atom)", "bond_dissociation_enthalpy_ev": 4.268}
{"bond": "C-H", "radicals_formed": "CC(C)(C)C1CC(Br)CC[C]1S + [H] (hydrogen atom)", "bond_dissociation_enthalpy_ev": 4.042}
{"bond": "S-H", "radicals_formed": "CC(C)(C)C1CC(Br)CCC1[S] + [H] (hydrogen atom)", "bond_dissociation_enthalpy_ev": 3.761}